# Reaction thermochemistry, calculated (gas phase, 298.15 K, from a machine-learned potential, ±2 kJ/mol)

| reaction | heat of reaction (kJ/mol) | ΔG (kJ/mol) | log10 K |
| --- | --- | --- | --- |
| O=CC(O)C(O)[SiH3] -> O=CC(O)=C[SiH3] + water (O) | -17.0 | -64.9 | 11.4 |
| O=CC(O)C(O)[SiH3] + methanol (CO) -> COC(O)C(O)C(O)[SiH3] | -48.2 | 8.6 | -1.5 |